Effects of one substituent (calculated, gas phase):

Length of the C-C bond:

| substituent | molecule | length of the C-C bond (Å) |
| --- | --- | --- |
| formyl | O=CCNC(=O)CN[N+](=O)[O-] | 1.523 |
| carboxy | O=C(O)CNC(=O)CN[N+](=O)[O-] | 1.524 |
| methylsulfonyl | CS(=O)(=O)CNC(=O)CN[N+](=O)[O-] | 1.524 |
| methoxycarbonyl | COC(=O)CNC(=O)CN[N+](=O)[O-] | 1.524 |
| amino | NCNC(=O)CN[N+](=O)[O-] | 1.524 |
| bromo | O=C(CN[N+](=O)[O-])NCBr | 1.524 |
| H | CNC(=O)CN[N+](=O)[O-] | 1.525 |
| methoxy | COCNC(=O)CN[N+](=O)[O-] | 1.526 |

| substituent | molecule | length of the C-C bond (Å) |
| --- | --- | --- |
| bromo | O=C=C(Cl)CBr | 1.474 |
| carboxy | O=C=C(Cl)CC(=O)O | 1.488 |
| H | CC(Cl)=C=O | 1.494 |
| fluoromethyl | O=C=C(Cl)CCF | 1.496 |
| 4-pyridyl | O=C=C(Cl)Cc1ccncc1 | 1.496 |
| acetamido | CC(=O)NCC(Cl)=C=O | 1.497 |
| 2-oxopropyl | CC(=O)CCC(Cl)=C=O | 1.497 |
| isopropyl | CC(C)CC(Cl)=C=O | 1.498 |
| trimethylsilyl | C[Si](C)(C)CC(Cl)=C=O | 1.498 |
| methyl | CCC(Cl)=C=O | 1.499 |
| 4-chlorophenyl | O=C=C(Cl)Cc1ccc(Cl)cc1 | 1.500 |

Length of the C-N bond:

| substituent | molecule | length of the C-N bond (Å) |
| --- | --- | --- |
| vinyl | C=CCS(=O)(=O)NCC(F)(F)F | 1.436 |
| benzyl | O=S(=O)(CCc1ccccc1)NCC(F)(F)F | 1.437 |
| phenyl | O=S(=O)(Cc1ccccc1)NCC(F)(F)F | 1.438 |
| ethynyl | C#CCS(=O)(=O)NCC(F)(F)F | 1.439 |
| hydroxy | O=S(=O)(CO)NCC(F)(F)F | 1.439 |
| dimethylamino | CN(C)CS(=O)(=O)NCC(F)(F)F | 1.439 |
| bromo | O=S(=O)(CBr)NCC(F)(F)F | 1.439 |
| mercapto | O=S(=O)(CS)NCC(F)(F)F | 1.439 |
| chloro | O=S(=O)(CCl)NCC(F)(F)F | 1.439 |
| methylthio | CSCS(=O)(=O)NCC(F)(F)F | 1.439 |
| trifluoromethyl | O=S(=O)(CC(F)(F)F)NCC(F)(F)F | 1.440 |
| cyano | N#CCS(=O)(=O)NCC(F)(F)F | 1.440 |
| formyl | O=CCS(=O)(=O)NCC(F)(F)F | 1.441 |
| carboxy | O=C(O)CS(=O)(=O)NCC(F)(F)F | 1.441 |
| H | CS(=O)(=O)NCC(F)(F)F | 1.442 |
| ethyl | CCCS(=O)(=O)NCC(F)(F)F | 1.442 |
| methoxycarbonyl | COC(=O)CS(=O)(=O)NCC(F)(F)F | 1.442 |
| methyl | CCS(=O)(=O)NCC(F)(F)F | 1.442 |
| hydroxymethyl | O=S(=O)(CCO)NCC(F)(F)F | 1.442 |
| nitro | O=[N+]([O-])CS(=O)(=O)NCC(F)(F)F | 1.442 |
| tert-butyl | CC(C)(C)CS(=O)(=O)NCC(F)(F)F | 1.442 |
| acetyl | CC(=O)CS(=O)(=O)NCC(F)(F)F | 1.443 |
| isopropyl | CC(C)CS(=O)(=O)NCC(F)(F)F | 1.443 |
| amino | NCS(=O)(=O)NCC(F)(F)F | 1.443 |
| carbamoyl | NC(=O)CS(=O)(=O)NCC(F)(F)F | 1.443 |
| fluoro | O=S(=O)(CF)NCC(F)(F)F | 1.444 |
| methoxy | COCS(=O)(=O)NCC(F)(F)F | 1.444 |
| acetoxy | CC(=O)OCS(=O)(=O)NCC(F)(F)F | 1.449 |
| aminomethyl | NCCS(=O)(=O)NCC(F)(F)F | 1.449 |
| cyclopropyl | O=S(=O)(CC1CC1)NCC(F)(F)F | 1.449 |
| acetamido | CC(=O)NCS(=O)(=O)NCC(F)(F)F | 1.450 |
| methylsulfonyl | CS(=O)(=O)CS(=O)(=O)NCC(F)(F)F | 1.450 |